# Torsional profiles of C=NC[SiH3] (calculated, isolated molecules, the rest relaxed at each angle, atoms numbered as in the SMILES, hydrogens last, machine-learned potential, ±0.4 kJ/mol)

{"c1_n2_c3_si4_angle_degrees": 0, "torsional_energy_kj_per_mol": 13}
{"c1_n2_c3_si4_angle_degrees": 15, "torsional_energy_kj_per_mol": 14}
{"c1_n2_c3_si4_angle_degrees": 30, "torsional_energy_kj_per_mol": 14}
{"c1_n2_c3_si4_angle_degrees": 45, "torsional_energy_kj_per_mol": 14}
{"c1_n2_c3_si4_angle_degrees": 60, "torsional_energy_kj_per_mol": 10}
{"c1_n2_c3_si4_angle_degrees": 75, "torsional_energy_kj_per_mol": 5}
{"c1_n2_c3_si4_angle_degrees": 90, "torsional_energy_kj_per_mol": 2}
{"c1_n2_c3_si4_angle_degrees": 105, "torsional_energy_kj_per_mol": 0}
{"c1_n2_c3_si4_angle_degrees": 120, "torsional_energy_kj_per_mol": 0}
{"c1_n2_c3_si4_angle_degrees": 135, "torsional_energy_kj_per_mol": 3}
{"c1_n2_c3_si4_angle_degrees": 150, "torsional_energy_kj_per_mol": 7}
{"c1_n2_c3_si4_angle_degrees": 165, "torsional_energy_kj_per_mol": 12}
{"c1_n2_c3_si4_angle_degrees": 180, "torsional_energy_kj_per_mol": 14}
{"c1_n2_c3_si4_angle_degrees": 195, "torsional_energy_kj_per_mol": 12}
{"c1_n2_c3_si4_angle_degrees": 210, "torsional_energy_kj_per_mol": 7}
{"c1_n2_c3_si4_angle_degrees": 225, "torsional_energy_kj_per_mol": 3}
{"c1_n2_c3_si4_angle_degrees": 240, "torsional_energy_kj_per_mol": 0}
{"c1_n2_c3_si4_angle_degrees": 255, "torsional_energy_kj_per_mol": 0}
{"c1_n2_c3_si4_angle_degrees": 270, "torsional_energy_kj_per_mol": 2}
{"c1_n2_c3_si4_angle_degrees": 285, "torsional_energy_kj_per_mol": 5}
{"c1_n2_c3_si4_angle_degrees": 300, "torsional_energy_kj_per_mol": 10}
{"c1_n2_c3_si4_angle_degrees": 315, "torsional_energy_kj_per_mol": 14}
{"c1_n2_c3_si4_angle_degrees": 330, "torsional_energy_kj_per_mol": 14}
{"c1_n2_c3_si4_angle_degrees": 345, "torsional_energy_kj_per_mol": 14}